Distorted molecules, calculated positions (Å), relaxed positions (Å), forces (eV/Å, ±0.009) and work on the way back, half of force times distance (eV). Atoms in the order of the SMILES, hydrogens last

**C#CCc1cc(-c2ccc(OC)cc2)no1**

C1: at (1.30, 3.71, -4.28); relaxed (1.27, 3.72, -4.25); force (-0.41, -0.97, -0.06); work (0.00)
C2: at (0.96, 2.54, -4.41); relaxed (0.97, 2.56, -4.39); force (0.15, 0.71, 0.25); work (0.01)
C3: at (0.56, 1.12, -4.55); relaxed (0.59, 1.16, -4.56); force (1.38, 1.22, -0.57); work (0.05)
C4: at (0.32, 0.47, -3.26); relaxed (0.32, 0.49, -3.25); force (-0.34, 0.67, 2.50); work (0.02)
C5: at (0.37, 0.88, -1.92); relaxed (0.36, 0.91, -1.96); force (0.85, 3.19, -2.73); work (0.10)
C6: at (0.00, -0.24, -1.23); relaxed (-0.01, -0.26, -1.22); force (-0.18, -1.56, 2.19); work (0.03)
C7: at (-0.14, -0.39, 0.24); relaxed (-0.14, -0.40, 0.23); force (-0.20, -1.82, -0.39); work (0.01)
C8: at (-0.03, 0.71, 1.09); relaxed (0.00, 0.71, 1.07); force (0.60, 1.11, -0.60); work (0.02)
C9: at (-0.13, 0.61, 2.45); relaxed (-0.13, 0.58, 2.45); force (-0.30, -2.83, 0.37); work (0.04)
C10: at (-0.37, -0.71, 3.03); relaxed (-0.39, -0.67, 3.01); force (-0.10, 2.39, -1.15); work (0.06)
O11: at (-0.52, -0.70, 4.37); relaxed (-0.50, -0.70, 4.36); force (0.31, -0.17, -0.01); work (0.00)
C12: at (-0.76, -1.95, 4.96); relaxed (-0.78, -1.95, 4.96); force (-0.92, 0.40, 1.05); work (0.01)
C13: at (-0.53, -1.81, 2.19); relaxed (-0.53, -1.79, 2.18); force (0.34, 0.04, -0.13); work (0.00)
C14: at (-0.38, -1.67, 0.80); relaxed (-0.40, -1.64, 0.81); force (-0.03, 2.75, 1.17); work (0.05)
N15: at (-0.21, -1.27, -2.02); relaxed (-0.25, -1.27, -2.02); force (-0.61, -0.03, 0.46); work (0.01)
O16: at (-0.07, -0.79, -3.29); relaxed (-0.04, -0.80, -3.31); force (0.36, -0.67, -0.93); work (0.02)
H17: at (1.53, 4.74, -4.15); relaxed (1.55, 4.73, -4.13); force (0.01, -0.30, -0.08); work (0.00)
H18: at (-0.29, 1.09, -5.21); relaxed (-0.30, 1.09, -5.18); force (-0.72, -0.21, -0.23); work (0.00)
H19: at (1.37, 0.61, -5.08); relaxed (1.38, 0.62, -5.08); force (-0.09, -0.09, 0.06); work (0.00)
H20: at (0.65, 1.94, -1.61); relaxed (0.62, 1.89, -1.61); force (-0.47, -1.85, -0.32); work (0.05)
H21: at (0.20, 1.69, 0.64); relaxed (0.20, 1.68, 0.66); force (-0.28, -0.51, 0.34); work (0.01)
H22: at (-0.01, 1.45, 3.08); relaxed (-0.02, 1.43, 3.10); force (0.01, 0.57, 0.55); work (0.00)
H23: at (0.00, -2.67, 4.75); relaxed (0.02, -2.67, 4.76); force (0.80, -0.49, -0.22); work (0.01)
H24: at (-1.71, -2.36, 4.62); relaxed (-1.73, -2.36, 4.60); force (-0.14, -0.05, 0.01); work (0.00)
H25: at (-0.82, -1.77, 6.04); relaxed (-0.84, -1.77, 6.02); force (0.03, -0.12, -0.51); work (0.00)
H26: at (-0.74, -2.78, 2.59); relaxed (-0.73, -2.76, 2.59); force (-0.03, -0.09, 0.07); work (0.00)
H27: at (-0.56, -2.50, 0.20); relaxed (-0.51, -2.51, 0.16); force (-0.04, -1.27, -1.11); work (0.03)

Sum of the work: 0.52 eV. Energy above the relaxed shape: 0.52 eV

**C[Si](C)(C)BCCO**

C1: at (1.51, 1.45, 0.79); relaxed (1.65, 1.29, 0.62); force (0.13, -5.62, -6.93); work (1.05)
Si2: at (0.47, 0.04, 1.21); relaxed (0.28, 0.11, 1.11); force (-6.72, 1.40, -3.01); work (0.84)
C3: at (-1.28, 1.16, 1.73); relaxed (-1.13, 1.08, 1.87); force (5.47, -2.76, 6.04); work (0.94)
C4: at (0.69, -1.24, 2.41); relaxed (0.95, -1.09, 2.40); force (9.41, 3.56, 0.03); work (1.49)
B5: at (-0.33, -0.98, -0.61); relaxed (-0.40, -0.93, -0.48); force (-1.87, -0.10, 7.54); work (0.55)
C6: at (0.36, -0.80, -1.82); relaxed (0.23, -0.91, -1.92); force (-2.66, -5.04, -7.85); work (0.84)
C7: at (-0.98, -0.55, -2.95); relaxed (-0.87, -0.46, -2.86); force (5.94, 6.67, 1.90); work (0.71)
O8: at (-1.50, 0.70, -2.24); relaxed (-1.42, 0.72, -2.26); force (5.25, -3.45, 2.15); work (0.15)
H9: at (2.34, 0.75, 0.34); relaxed (2.50, 0.76, 0.20); force (-0.33, 0.93, 0.70); work (-0.07)
H10: at (2.02, 2.00, 1.35); relaxed (2.00, 1.87, 1.48); force (3.87, 4.66, 5.55); work (0.02)
H11: at (1.43, 2.00, -0.18); relaxed (1.29, 2.00, -0.13); force (-1.25, -0.37, 0.69); work (0.10)
H12: at (-1.91, 0.39, 2.15); relaxed (-1.93, 0.41, 2.21); force (-0.91, 0.30, -0.11); work (0.01)
H13: at (-1.50, 1.69, 0.93); relaxed (-1.56, 1.78, 1.15); force (-1.53, 2.46, -3.41); work (-0.22)
H14: at (-0.78, 1.82, 2.67); relaxed (-0.79, 1.65, 2.74); force (-1.66, -1.41, -2.52); work (0.04)
H15: at (1.89, -1.79, 1.86); relaxed (1.79, -1.67, 2.01); force (-3.58, 0.99, 1.89); work (0.38)
H16: at (1.22, -0.53, 3.27); relaxed (1.30, -0.55, 3.28); force (-1.39, -2.32, -1.21); work (-0.04)
H17: at (0.02, -1.90, 2.74); relaxed (0.18, -1.79, 2.72); force (-2.58, -2.72, 1.19); work (-0.37)
H18: at (-1.41, -1.73, -0.18); relaxed (-1.37, -1.62, -0.35); force (2.01, 1.28, -1.56); work (0.24)
H19: at (0.54, -1.92, -2.33); relaxed (0.54, -1.93, -2.20); force (-0.02, 2.03, 1.48); work (0.09)
H20: at (1.20, -0.28, -2.13); relaxed (1.09, -0.26, -2.02); force (1.49, 1.70, -0.14); work (-0.07)
H21: at (-0.46, -0.18, -3.92); relaxed (-0.50, -0.24, -3.86); force (-1.58, -1.27, 1.28); work (0.11)
H22: at (-1.72, -1.20, -2.84); relaxed (-1.64, -1.23, -2.93); force (-2.46, -3.25, -0.35); work (-0.03)
H23: at (-2.17, 1.03, -2.69); relaxed (-2.17, 1.01, -2.77); force (-5.01, 2.32, -3.34); work (0.11)

Sum of the work: 6.88 eV. Energy above the relaxed shape: 7.72 eV

**O=C[C@H]1CCC=C[C@H]1c1ccc(C(F)(F)F)cc1**

O1: at (-1.64, 3.12, -0.56); relaxed (-1.64, 3.12, -0.56); force (0.00, -0.01, 0.00); work (0.00)
C2: at (-1.38, 2.16, 0.12); relaxed (-1.38, 2.16, 0.12); force (0.01, 0.01, 0.00); work (0.00)
C3: at (-0.08, 2.00, 0.88); relaxed (-0.08, 2.00, 0.88); force (-0.02, -0.01, -0.01); work (0.00)
C4: at (-0.30, 1.31, 2.22); relaxed (-0.30, 1.31, 2.22); force (-0.01, 0.02, 0.02); work (0.00)
C5: at (0.99, 1.32, 3.03); relaxed (0.99, 1.32, 3.03); force (0.01, 0.00, 0.01); work (0.00)
C6: at (2.17, 0.92, 2.19); relaxed (2.17, 0.92, 2.19); force (0.02, 0.00, -0.01); work (0.00)
C7: at (2.15, 0.87, 0.86); relaxed (2.15, 0.87, 0.86); force (0.01, -0.02, 0.04); work (0.00)
C8: at (0.95, 1.22, 0.02); relaxed (0.95, 1.22, 0.02); force (0.00, 0.01, -0.02); work (0.00)
C9: at (0.35, 0.01, -0.67); relaxed (0.35, 0.01, -0.67); force (-0.01, 0.03, -0.02); work (0.00)
C10: at (0.32, -1.25, -0.06); relaxed (0.32, -1.25, -0.06); force (0.01, -0.04, -0.02); work (0.00)
C11: at (-0.28, -2.33, -0.69); relaxed (-0.28, -2.33, -0.69); force (-0.03, -0.06, 0.01); work (0.00)
C12: at (-0.85, -2.17, -1.94); relaxed (-0.85, -2.17, -1.94); force (-0.29, 0.13, -0.26); work (0.00)
C13: at (-1.45, -3.34, -2.65); relaxed (-1.45, -3.34, -2.65); force (-1.51, 0.16, -1.26); work (0.00)
F14: at (-0.55, -3.98, -3.42); relaxed (-0.55, -3.98, -3.42); force (-0.65, 0.35, 0.04); work (0.00)
F15: at (-1.93, -4.25, -1.79); relaxed (-1.93, -4.25, -1.79); force (-0.11, 0.43, -0.55); work (0.00)
F16: at (-2.56, -2.95, -3.53); relaxed (-2.46, -2.98, -3.45); force (2.60, -0.98, 2.06); work (0.23)
C17: at (-0.82, -0.93, -2.57); relaxed (-0.82, -0.93, -2.57); force (-0.01, 0.06, -0.06); work (0.00)
C18: at (-0.22, 0.15, -1.93); relaxed (-0.22, 0.15, -1.93); force (0.00, -0.05, 0.01); work (0.00)
H19: at (-2.10, 1.33, 0.22); relaxed (-2.10, 1.33, 0.22); force (0.00, 0.00, 0.00); work (0.00)
H20: at (0.32, 3.00, 1.03); relaxed (0.32, 3.00, 1.03); force (0.00, 0.01, 0.00); work (0.00)
H21: at (-1.10, 1.82, 2.77); relaxed (-1.10, 1.82, 2.77); force (0.01, -0.01, 0.00); work (0.00)
H22: at (-0.63, 0.29, 2.05); relaxed (-0.63, 0.29, 2.05); force (-0.01, -0.01, -0.01); work (0.00)
H23: at (1.16, 2.32, 3.44); relaxed (1.16, 2.32, 3.44); force (0.00, -0.02, 0.00); work (0.00)
H24: at (0.91, 0.65, 3.89); relaxed (0.91, 0.65, 3.89); force (-0.01, 0.01, -0.01); work (0.00)
H25: at (3.09, 0.67, 2.71); relaxed (3.09, 0.67, 2.71); force (-0.02, 0.00, -0.01); work (0.00)
H26: at (3.03, 0.54, 0.32); relaxed (3.03, 0.54, 0.32); force (0.00, 0.01, 0.00); work (0.00)
H27: at (1.28, 1.90, -0.77); relaxed (1.28, 1.90, -0.77); force (-0.01, -0.01, 0.01); work (0.00)
H28: at (0.78, -1.38, 0.91); relaxed (0.78, -1.38, 0.91); force (-0.01, 0.00, -0.01); work (0.00)
H29: at (-0.30, -3.30, -0.21); relaxed (-0.30, -3.30, -0.21); force (0.00, -0.01, 0.02); work (0.00)
H30: at (-1.26, -0.80, -3.55); relaxed (-1.26, -0.80, -3.55); force (0.00, -0.02, 0.04); work (0.00)
H31: at (-0.20, 1.11, -2.42); relaxed (-0.20, 1.11, -2.42); force (0.00, 0.02, -0.01); work (0.00)

Sum of the work: 0.23 eV. Energy above the relaxed shape: 0.26 eV

**C/C(=C/CC(=O)O)CCO**

C1: at (-1.07, -0.11, -2.38); relaxed (-1.08, 0.01, -2.31); force (4.69, 2.36, 3.62); work (0.24)
C2: at (-0.95, 0.01, -0.74); relaxed (-0.82, 0.09, -0.83); force (-1.24, 23.05, -15.13); work (1.52)
C3: at (-0.78, -0.92, -0.18); relaxed (-0.71, -1.02, -0.10); force (5.17, -14.67, 18.15); work (1.64)
C4: at (-0.35, -1.07, 1.36); relaxed (-0.44, -1.10, 1.37); force (-5.36, 0.16, -0.54); work (0.24)
C5: at (0.95, -1.73, 1.64); relaxed (0.93, -1.65, 1.66); force (2.57, 2.01, -3.30); work (0.02)
O6: at (1.94, -1.61, 0.79); relaxed (1.89, -1.56, 0.93); force (-4.19, -1.30, 4.80); work (0.41)
O7: at (0.91, -2.30, 2.88); relaxed (0.99, -2.24, 2.87); force (-0.03, 0.82, -2.23); work (0.03)
C8: at (-0.66, 1.56, -0.35); relaxed (-0.66, 1.49, -0.29); force (-5.63, -1.83, 3.69); work (0.17)
C9: at (0.69, 2.06, -0.38); relaxed (0.79, 1.97, -0.40); force (5.72, -4.00, -4.28); work (0.51)
O10: at (1.73, 1.40, 0.40); relaxed (1.64, 1.30, 0.50); force (-0.69, 22.00, 1.39); work (-1.00)
H11: at (-0.17, 0.53, -2.79); relaxed (-0.31, 0.56, -2.87); force (-2.10, -1.30, 0.49); work (0.11)
H12: at (-1.97, 0.31, -2.44); relaxed (-2.04, 0.46, -2.56); force (-3.57, 1.55, -1.79); work (0.35)
H13: at (-0.97, -1.12, -2.56); relaxed (-1.07, -1.02, -2.66); force (-0.03, -1.95, -0.99); work (-0.05)
H14: at (-0.82, -1.74, -0.65); relaxed (-0.81, -1.97, -0.60); force (-0.33, -6.84, -3.08); work (0.71)
H15: at (-0.57, 0.02, 1.82); relaxed (-0.48, -0.12, 1.85); force (1.12, -2.71, -0.48); work (0.23)
H16: at (-1.27, -1.81, 1.79); relaxed (-1.17, -1.73, 1.88); force (2.61, 2.06, -0.63); work (0.18)
H17: at (1.81, -2.56, 2.93); relaxed (1.91, -2.51, 2.99); force (1.91, -1.00, 0.94); work (0.10)
H18: at (-1.52, 2.21, -0.80); relaxed (-1.30, 2.17, -0.87); force (2.11, -0.92, 0.36); work (0.24)
H19: at (-1.05, 1.57, 0.88); relaxed (-0.97, 1.56, 0.75); force (1.20, 0.29, -3.09); work (0.25)
H20: at (0.95, 3.01, -0.19); relaxed (0.84, 3.03, -0.13); force (-0.43, 3.54, 0.68); work (0.08)
H21: at (1.36, 1.87, -1.49); relaxed (1.14, 1.87, -1.43); force (-2.84, 0.72, 2.00); work (0.37)
H22: at (1.72, 0.64, 0.40); relaxed (1.73, 0.38, 0.24); force (-0.67, -22.04, -0.59); work (2.91)

Sum of the work: 9.27 eV. Energy above the relaxed shape: 9.06 eV